Geometry, computed (isolated molecules, Å, at the energy minimum)

30
C14H14O2
C 1.163 0.110 0.579
C -0.501 -1.941 -2.429
O -2.549 -0.366 -1.065
H -1.266 -2.500 -1.913
C -0.926 0.986 -0.025
C -1.388 0.003 -1.052
H -2.845 1.588 0.442
C -2.322 3.467 2.310
H 2.950 1.013 -0.164
C 3.337 -0.875 0.809
C 1.406 -1.998 1.692
C -1.797 1.739 0.665
H -0.337 -0.690 -4.248
H 0.583 -0.036 -2.020
C -0.400 -0.477 -2.045
H -2.021 4.192 3.051
H 0.960 -2.834 2.214
H -3.380 3.360 2.113
H -0.478 -0.985 1.432
C -1.419 2.723 1.656
C 2.535 0.163 0.358
H 4.403 -0.837 0.636
C -0.952 -0.902 -3.388
H -2.017 -0.773 -3.511
H -0.363 2.841 1.859
C 2.776 -1.963 1.474
C 0.587 -0.961 1.251
O 0.431 1.180 0.113
H 0.429 -2.456 -2.613
H 3.403 -2.772 1.820

Structure: C=C/C=C(\Oc1ccccc1)C(=O)C1CC1